# Conformers of C#CCNC(=O)OCCl (computed, gas phase, atoms numbered as in the SMILES, hydrogens last, ±0.4 kJ/mol)

conformer: shape | ΔE (kJ/mol)
1: C2-C3-N4-C5 144°; C3-N4-C5-O6 0°; N4-C5-O7-C8 -174°; C5-O7-C8-Cl9 86° | 0.00
2: C2-C3-N4-C5 77°; C3-N4-C5-O6 -168°; N4-C5-O7-C8 173°; C5-O7-C8-Cl9 -87° | 5.92
3: C2-C3-N4-C5 -177°; C3-N4-C5-O6 -176°; N4-C5-O7-C8 -175°; C5-O7-C8-Cl9 87° | 6.67
4: C2-C3-N4-C5 -112°; C3-N4-C5-O6 -9°; N4-C5-O7-C8 178°; C5-O7-C8-Cl9 -179° | 8.34